**Electron affinities of radicals, calculated (isolated molecules, 298.15 K, machine-learned potential, ±0.5 kcal/mol)**

{"radical": "[O]c1nc(C=O)cs1", "anion": "O=Cc1csc([O-])n1", "electron_affinity_kcal_per_mol": 73.0}